## Conformers, computed (gas phase, atoms numbered as in the SMILES, hydrogens last, ±0.4 kJ/mol)

### O=C(Nc1cc2cccnc2nn1)[C@@H]1CC[C@@H]2CNCN[C@H]2C1

| conformer | shape | ΔE (kJ/mol) |
| --- | --- | --- |
| 1 | O1-C2-N3-C4 2°; C2-N3-C4-C5 -2°; O1-C2-C14-C15 -7° | 0.0 |
| 2 | O1-C2-N3-C4 0°; C2-N3-C4-C5 -2°; O1-C2-C14-C15 115° | 1.5 |
| 3 | O1-C2-N3-C4 -3°; C2-N3-C4-C5 5°; O1-C2-C14-C15 84° | 1.7 |
| 4 | O1-C2-N3-C4 1°; C2-N3-C4-C5 -1°; O1-C2-C14-C15 -123° | 7.5 |
| 5 | O1-C2-N3-C4 2°; C2-N3-C4-C5 0°; O1-C2-C14-C15 38° | 17.7 |

### O=C(Nc1cc2cccnc2nn1)[C@@H]1CC[C@H]2CNCN[C@@H]2C1

| conformer | shape | ΔE (kJ/mol) |
| --- | --- | --- |
| 1 | O1-C2-N3-C4 3°; C2-N3-C4-C5 -3°; O1-C2-C14-C15 32° | 0.0 |
| 2 | O1-C2-N3-C4 -1°; C2-N3-C4-C5 0°; O1-C2-C14-C15 -128° | 3.5 |
| 3 | O1-C2-N3-C4 3°; C2-N3-C4-C5 -4°; O1-C2-C14-C15 -99° | 7.2 |
| 4 | O1-C2-N3-C4 2°; C2-N3-C4-C5 -4°; O1-C2-C14-C15 -77° | 8.4 |
| 5 | O1-C2-N3-C4 -1°; C2-N3-C4-C5 1°; O1-C2-C14-C15 105° | 13.4 |

### O=C(Nc1cc2cccnc2nn1)[C@@H]1CC[C@H]2CNCN[C@H]2C1

| conformer | shape | ΔE (kJ/mol) |
| --- | --- | --- |
| 1 | O1-C2-N3-C4 -3°; C2-N3-C4-C5 6°; O1-C2-C14-C15 92°; C2 on C14 equatorial; C18 on C17 equatorial; N21 on C22 axial; C16 on C17 axial; C23 on C22 equatorial | 0.0 |
| 2 | O1-C2-N3-C4 0°; C2-N3-C4-C5 -1°; O1-C2-C14-C15 -123°; C2 on C14 equatorial; C18 on C17 equatorial; N21 on C22 axial; C16 on C17 axial; C23 on C22 equatorial | 9.3 |
| 3 | O1-C2-N3-C4 1°; C2-N3-C4-C5 0°; O1-C2-C14-C15 58° | 28.0 |
| 4 | O1-C2-N3-C4 176°; C2-N3-C4-C5 -178°; O1-C2-C14-C15 102°; C2 on C14 equatorial; C18 on C17 equatorial; N21 on C22 axial; C16 on C17 axial; C23 on C22 equatorial | 28.6 |
| 5 | O1-C2-N3-C4 4°; C2-N3-C4-C5 -3°; O1-C2-C14-C15 24° | 32.3 |

### C[C@@H](Cc1ccc(F)cc1)OC(=O)CCl

| conformer | shape | ΔE (kJ/mol) |
| --- | --- | --- |
| 1 | C1-C2-C3-C4 -71°; C2-C3-C4-C5 -75°; C1-C2-O11-C12 159°; C2-O11-C12-O13 -4°; O11-C12-C14-Cl15 -71° | 0.0 |
| 2 | C1-C2-C3-C4 -175°; C2-C3-C4-C5 91°; C1-C2-O11-C12 85°; C2-O11-C12-O13 -1°; O11-C12-C14-Cl15 -50° | 0.6 |
| 3 | C1-C2-C3-C4 -71°; C2-C3-C4-C5 104°; C1-C2-O11-C12 155°; C2-O11-C12-O13 2°; O11-C12-C14-Cl15 65° | 0.9 |
| 4 | C1-C2-C3-C4 56°; C2-C3-C4-C5 80°; C1-C2-O11-C12 83°; C2-O11-C12-O13 -2°; O11-C12-C14-Cl15 -53° | 2.0 |
| 5 | C1-C2-C3-C4 66°; C2-C3-C4-C5 90°; C1-C2-O11-C12 163°; C2-O11-C12-O13 -2°; O11-C12-C14-Cl15 -179° | 2.4 |

### O=C(Cc1cnncn1)c1ccc(OC(F)(F)F)nc1

| conformer | shape | ΔE (kJ/mol) |
| --- | --- | --- |
| 1 | O1-C2-C3-C4 96°; C2-C3-C4-C5 -74°; O1-C2-C10-C11 3°; C12-C13-O14-C15 179°; C13-O14-C15-F16 -179° | 0.0 |
| 2 | O1-C2-C3-C4 95°; C2-C3-C4-C5 -72°; O1-C2-C10-C11 -172°; C12-C13-O14-C15 -178°; C13-O14-C15-F16 61° | 2.3 |
| 3 | O1-C2-C3-C4 95°; C2-C3-C4-C5 -71°; O1-C2-C10-C11 -172°; C12-C13-O14-C15 178°; C13-O14-C15-F16 -61° | 2.3 |
| 4 | O1-C2-C3-C4 11°; C2-C3-C4-C5 -67°; O1-C2-C10-C11 -1°; C12-C13-O14-C15 -179°; C13-O14-C15-F16 -62° | 2.4 |

### CC(=O)OCC(=O)O/N=C\[SiH3]

| conformer | shape | ΔE (kJ/mol) |
| --- | --- | --- |
| 1 | C1-C2-O4-C5 174°; C2-O4-C5-C6 -76°; O4-C5-C6-O7 0°; C5-C6-O8-N9 2°; C6-O8-N9-C10 -176° | 0.0 |
| 2 | C1-C2-O4-C5 -175°; C2-O4-C5-C6 72°; O4-C5-C6-O7 9°; C5-C6-O8-N9 -174°; C6-O8-N9-C10 -170° | 3.8 |
| 3 | C1-C2-O4-C5 176°; C2-O4-C5-C6 -71°; O4-C5-C6-O7 -12°; C5-C6-O8-N9 171°; C6-O8-N9-C10 163° | 3.9 |
| 4 | C1-C2-O4-C5 -179°; C2-O4-C5-C6 -76°; O4-C5-C6-O7 177°; C5-C6-O8-N9 -176°; C6-O8-N9-C10 -169° | 5.4 |
| 5 | C1-C2-O4-C5 -180°; C2-O4-C5-C6 -179°; O4-C5-C6-O7 0°; C5-C6-O8-N9 0°; C6-O8-N9-C10 179° | 8.7 |